**Computed enthalpies of homolysis of CC(=O)c1nnncc1C(C)c1ccnnc1 (isolated molecules, 298.15 K, ±3 kJ/mol)**

bond: radicals formed; enthalpy of homolysis (kJ/mol)
C-H: CC(=O)c1nnncc1C(C)c1[c]cnnc1 + [H]; 465
C-H: CC(=O)c1nnncc1C(C)c1c[c]nnc1 + [H]; 456
C-H: CC(=O)c1nnncc1C(C)c1[c]nncc1 + [H]; 450
C-H: CC(=O)c1nnn[c]c1C(C)c1ccnnc1 + [H]; 446
C-H: [CH2]C(c1ccnnc1)c1cnnnc1C(C)=O + [H]; 428
C-H: [CH2]C(=O)c1nnncc1C(C)c1ccnnc1 + [H]; 399
C-C: C[C]=O + CC(c1[c]nnnc1)c1ccnnc1; 379
C-C: [CH3] + CC(c1ccnnc1)c1cnnnc1[C]=O; 375
C-C: CC(=O)c1[c]cnnn1 + C[CH]c1ccnnc1; 375
C-C: C[CH]c1cnnnc1C(C)=O + [c]1ccnnc1; 364
C-H: C[C](c1ccnnc1)c1cnnnc1C(C)=O + [H]; 352
C-C: CC(=O)c1nnncc1[CH]c1ccnnc1 + [CH3]; 306